Computed positions (bohr) and forces (hartree/bohr, ±0.00018), distorted molecules. Atoms in the order of the SMILES, hydrogens last

CN(C)c1cc[nH]n1:

Energy above the relaxed shape: 0.0899 hartree

{"atoms": ["C", "N", "C", "C", "C", "C", "N", "N", "H", "H", "H", "H", "H", "H", "H", "H", "H"],
 "positions": [[-2.49, 2.715, 1.331], [-1.861, 0.35, 0.291], [-3.354, -0.577, -1.843], [0.57, -0.393, 0.66], [1.83, -2.537, -0.52], [4.128, -2.447, 0.134], [4.576, -0.476, 1.672], [2.414, 0.837, 1.786], [-1.619, 3.023, 3.222], [-4.404, 2.913, 1.232], [-1.663, 4.326, 0.042], [-5.279, 0.03, -1.459], [-3.123, -2.511, -2.058], [-2.533, 0.712, -3.594], [0.852, -3.83, -2.251], [6.082, -3.437, -0.363], [6.163, 0.438, 2.705]],
 "forces": [[0.0649, 0.0449, -0.0184], [-0.0013, -0.0254, 0.0231], [0.0391, 0.0927, -0.0159], [0.0482, -0.0337, -0.0365], [-0.1587, -0.0432, -0.0951], [0.2031, -0.039, 0.0161], [0.0136, 0.0469, 0.0297], [-0.0328, 0.0542, 0.0458], [-0.012, -0.0061, -0.0138], [-0.0538, 0.0085, 0.0088], [-0.0118, -0.0211, 0.0216], [-0.0016, -0.0071, -0.0051], [0.0015, -0.0324, -0.0094], [-0.0271, -0.0408, 0.0282], [0.0345, 0.0349, 0.0592], [-0.0574, 0.0085, 0.0039], [-0.0486, -0.042, -0.042]]}

CC(=O)N[C@@H](Br)CN(C)C:

Energy above the relaxed shape: 0.1712 hartree

{"atoms": ["C", "C", "O", "N", "C", "Br", "C", "N", "C", "C", "H", "H", "H", "H", "H", "H", "H", "H", "H", "H", "H", "H", "H"],
 "positions": [[-5.603, 2.503, 1.964], [-2.985, 2.913, 2.079], [-1.856, 5.131, 2.266], [-1.535, 0.711, 2.152], [1.283, 0.863, 2.075], [2.641, 0.272, 5.516], [2.48, -1.295, 0.467], [1.456, -1.507, -1.709], [1.976, 0.172, -3.445], [2.321, -4.068, -2.782], [-6.591, 3.314, 3.472], [-6.223, 0.645, 1.969], [-6.113, 3.419, 0.478], [-2.174, -0.829, 1.767], [1.928, 2.456, 1.355], [4.555, -1.215, 0.378], [2.246, -3.239, 1.755], [0.918, 0.264, -5.275], [0.797, 1.907, -2.4], [3.934, 1.121, -3.512], [4.184, -3.792, -3.12], [1.905, -5.63, -1.6], [1.264, -4.278, -4.848]],
 "forces": [[-0.0099, -0.0274, 0.0646], [0.1314, 0.0608, 0.0319], [-0.0548, -0.0958, -0.0127], [0.0894, 0.1393, 0.0159], [-0.0408, -0.0942, 0.0323], [-0.0016, 0.0106, -0.0062], [0.0372, -0.0334, 0.1761], [-0.0705, -0.1755, -0.0944], [-0.0271, 0.1889, -0.0308], [-0.0913, 0.0287, -0.0556], [-0.008, 0.0196, 0.0268], [-0.0037, -0.0387, -0.0082], [-0.0453, 0.0537, -0.0992], [-0.0522, -0.1094, -0.0274], [0.02, 0.0848, -0.0168], [0.0071, 0.0154, 0.0084], [-0.0009, 0.0471, -0.0336], [0.017, -0.019, 0.0145], [0.0302, -0.0159, -0.0358], [-0.0151, -0.0262, -0.006], [0.0656, -0.0037, -0.0115], [-0.0046, -0.011, 0.0118], [0.0275, 0.0012, 0.056]]}

C/C(=C/O)CCl:

Energy above the relaxed shape: 0.0141 hartree

{"atoms": ["C", "C", "C", "O", "C", "Cl", "H", "H", "H", "H", "H", "H", "H"],
 "positions": [[0.073, 0.937, 2.991], [0.268, 0.127, 0.284], [1.86, 1.244, -1.329], [2.055, 0.726, -3.835], [-1.404, -1.968, -0.594], [-3.78, -0.904, -2.828], [0.419, -0.641, 4.271], [-1.808, 1.671, 3.407], [1.44, 2.414, 3.417], [3.005, 2.527, -0.81], [0.515, -0.065, -4.404], [-2.441, -2.815, 0.957], [-0.361, -3.429, -1.595]],
 "forces": [[0.0005, 0.0003, -0.0004], [-0.0021, -0.0023, -0.0015], [-0.0811, -0.0901, -0.0342], [-0.0018, -0.0015, -0.0023], [0.0004, 0.0005, 0.0002], [0.0, 0.0, 0.0002], [0.0, -0.0001, 0.0001], [-0.0001, 0.0, 0.0], [0.0, 0.0002, 0.0001], [0.0837, 0.0934, 0.0378], [0.0008, 0.0, -0.0002], [-0.0003, -0.0003, 0.0001], [0.0, 0.0, 0.0001]]}

C[S@@](=O)[C@@H](Cc1ccc(N)cc1)N=O:

Energy above the relaxed shape: 0.0133 hartree

{"atoms": ["C", "S", "O", "C", "C", "C", "C", "C", "C", "N", "C", "C", "N", "O", "H", "H", "H", "H", "H", "H", "H", "H", "H", "H", "H", "H"],
 "positions": [[-1.494, -6.979, -1.854], [0.279, -4.311, -0.709], [2.983, -4.892, -1.093], [-0.602, -1.994, -3.179], [1.134, 0.282, -2.92], [0.698, 1.671, -0.479], [2.212, 1.216, 1.631], [1.771, 2.444, 3.906], [-0.205, 4.176, 4.133], [-0.721, 5.332, 6.449], [-1.727, 4.642, 2.029], [-1.273, 3.401, -0.235], [-0.474, -3.32, -5.633], [1.472, -2.937, -6.77], [-3.469, -6.446, -2.075], [-0.702, -7.631, -3.628], [-1.309, -8.421, -0.404], [-2.35, -1.616, -2.868], [0.789, 1.516, -4.535], [3.081, -0.371, -3.055], [3.753, -0.125, 1.49], [2.964, 2.057, 5.521], [-1.626, 6.999, 6.305], [0.783, 5.464, 7.606], [-3.264, 5.983, 2.173], [-2.466, 3.807, -1.849]],
 "forces": [[0.0001, 0.0001, 0.0004], [0.0008, 0.0, -0.0002], [0.0007, -0.0004, 0.0002], [0.1135, -0.0245, -0.0205], [0.002, -0.0012, 0.0006], [0.0001, -0.0003, 0.0001], [0.0003, -0.0003, 0.0], [-0.0005, 0.0001, -0.0007], [0.0004, 0.0, 0.0007], [-0.0002, 0.0002, -0.0002], [0.0001, -0.0001, 0.0002], [-0.0002, 0.0002, -0.0002], [0.0022, 0.0003, -0.0003], [-0.0002, -0.0006, -0.0003], [-0.0002, 0.0, -0.0001], [0.0, -0.0001, -0.0003], [0.0, -0.0001, 0.0], [-0.1184, 0.0258, 0.0211], [-0.0001, 0.0002, -0.0004], [-0.0002, 0.0004, -0.0002], [-0.0003, 0.0003, 0.0], [0.0002, 0.0, 0.0003], [0.0001, -0.0002, 0.0001], [0.0, 0.0, -0.0001], [-0.0002, 0.0001, -0.0001], [0.0, 0.0, 0.0]]}